Calculated conformers (isolated molecules, atoms numbered as in the SMILES, hydrogens last, from a machine-learned potential, ±0.1 kcal/mol):

**CSc1ccc(C(C)=O)s1**

conformer: shape, energy above the lowest (kcal/mol)
1: C1-S2-C3-C4 -178°; C5-C6-C7-C8 1°, 0.00
2: C1-S2-C3-C4 99°; C5-C6-C7-C8 1°, 0.45
3: C1-S2-C3-C4 102°; C5-C6-C7-C8 180°, 1.04
4: C1-S2-C3-C4 98°; C5-C6-C7-C8 178°, 1.05

**CSc1ccc(CC#N)s1**

1: C1-S2-C3-C4 -100°; C5-C6-C7-C8 111°, 0.00
2: C1-S2-C3-C4 99°; C5-C6-C7-C8 -118°, 0.01
3: C1-S2-C3-C4 104°; C5-C6-C7-C8 121°, 0.24
4: C1-S2-C3-C4 99°; C5-C6-C7-C8 112°, 0.26